**Effects of one substituent, calculated (gas phase, 298.15 K, from a machine-learned potential, ±0.6 kcal/mol)**

**Bond dissociation enthalpy**

substituent: molecule, product, bond dissociation enthalpy (kcal/mol)
4-cyanophenyl: COC(Cl)(Cc1ccc(C#N)cc1)OC, [CH2]OC(Cl)(Cc1ccc(C#N)cc1)OC + [H], 97.6
4-methylphenyl: COC(Cl)(Cc1ccc(C)cc1)OC, [CH2]OC(Cl)(Cc1ccc(C)cc1)OC + [H], 97.7
H: COC(C)(Cl)OC, [CH2]OC(C)(Cl)OC + [H], 97.9
4-chlorophenyl: COC(Cl)(Cc1ccc(Cl)cc1)OC, [CH2]OC(Cl)(Cc1ccc(Cl)cc1)OC + [H], 98.0
2-oxopropyl: COC(Cl)(CCC(C)=O)OC, [CH2]OC(Cl)(CCC(C)=O)OC + [H], 98.3
cyanomethyl: COC(Cl)(CCC#N)OC, [CH2]OC(Cl)(CCC#N)OC + [H], 99.0

amino: Nc1cccc(C[N+](=O)[O-])c1, Nc1cccc([CH][N+](=O)[O-])c1 + [H], 87.5
propargyl: C#CCc1cccc(C[N+](=O)[O-])c1, C#CCc1cccc([CH][N+](=O)[O-])c1 + [H], 87.9
H: O=[N+]([O-])Cc1ccccc1, O=[N+]([O-])[CH]c1ccccc1 + [H], 88.1
dimethoxyphosphoryloxy: COP(=O)(OC)Oc1cccc(C[N+](=O)[O-])c1, COP(=O)(OC)Oc1cccc([CH][N+](=O)[O-])c1 + [H], 88.2
4-chlorophenyl: O=[N+]([O-])Cc1cccc(-c2ccc(Cl)cc2)c1, O=[N+]([O-])[CH]c1cccc(-c2ccc(Cl)cc2)c1 + [H], 88.2
carboxymethyl: O=C(O)Cc1cccc(C[N+](=O)[O-])c1, O=C(O)Cc1cccc([CH][N+](=O)[O-])c1 + [H], 88.3
azido: [N-]=[N+]=Nc1cccc(C[N+](=O)[O-])c1, [N-]=[N+]=Nc1cccc([CH][N+](=O)[O-])c1 + [H], 88.5
nitrooxy: O=[N+]([O-])Cc1cccc(O[N+](=O)[O-])c1, O=[N+]([O-])[CH]c1cccc(O[N+](=O)[O-])c1 + [H], 88.6
peroxycarboxy: O=C(OO)c1cccc(C[N+](=O)[O-])c1, O=C(OO)c1cccc([CH][N+](=O)[O-])c1 + [H], 88.7
methylsulfonyloxy: CS(=O)(=O)Oc1cccc(C[N+](=O)[O-])c1, CS(=O)(=O)Oc1cccc([CH][N+](=O)[O-])c1 + [H], 89.3
nitro: O=[N+]([O-])Cc1cccc([N+](=O)[O-])c1, O=[N+]([O-])[CH]c1cccc([N+](=O)[O-])c1 + [H], 89.4

**Hydrolysis of the C(=O)-O bond with O**

substituent: molecule, product, reaction enthalpy (kcal/mol)
propargyl: C#CCCC(=O)OC(C)CC(=C)C, C#CCCC(=O)O + C=C(C)CC(C)O, 3.0
fluoromethyl: C=C(C)CC(C)OC(=O)CCF, C=C(C)CC(C)O + O=C(O)CCF, 3.1
H: C=C(C)CC(C)OC(C)=O, C=C(C)CC(C)O + CC(=O)O, 3.4
cyclobutyl: C=C(C)CC(C)OC(=O)CC1CCC1, C=C(C)CC(C)O + O=C(O)CC1CCC1, 3.5
difluoromethyl: C=C(C)CC(C)OC(=O)CC(F)F, C=C(C)CC(C)O + O=C(O)CC(F)F, 4.2
bromo: C=C(C)CC(C)OC(=O)CBr, C=C(C)CC(C)O + O=C(O)CBr, 4.2
4-cyanophenyl: C=C(C)CC(C)OC(=O)Cc1ccc(C#N)cc1, C=C(C)CC(C)O + N#Cc1ccc(CC(=O)O)cc1, 4.7
4-chlorophenyl: C=C(C)CC(C)OC(=O)Cc1ccc(Cl)cc1, C=C(C)CC(C)O + O=C(O)Cc1ccc(Cl)cc1, 5.5